Conformers (computed, isolated molecules, atoms numbered as in the SMILES, hydrogens last, machine-learned potential, ±0.004 eV):

O=C(Cc1cccs1)O/N=C\CO

{"conformer": "1", "shape": "O1-C2-C3-C4 89°; C2-C3-C4-C5 -80°; O1-C2-O9-N10 6°; C2-O9-N10-C11 -75°; N10-C11-C12-O13 107°; hydrogen bond O13-H···O1 2.05 Å", "energy_above_the_lowest_ev": 0.000}
{"conformer": "2", "shape": "O1-C2-C3-C4 -136°; C2-C3-C4-C5 -102°; O1-C2-O9-N10 3°; C2-O9-N10-C11 178°; N10-C11-C12-O13 -63°", "energy_above_the_lowest_ev": 0.012}
{"conformer": "3", "shape": "O1-C2-C3-C4 -112°; C2-C3-C4-C5 84°; O1-C2-O9-N10 3°; C2-O9-N10-C11 -178°; N10-C11-C12-O13 -70°", "energy_above_the_lowest_ev": 0.020}

CN(C)C/N=C\C#N

{"conformer": "1", "shape": "C1-N2-C4-N5 -64°; N2-C4-N5-C6 143°", "energy_above_the_lowest_ev": 0.000}
{"conformer": "2", "shape": "C1-N2-C4-N5 63°; N2-C4-N5-C6 -179°", "energy_above_the_lowest_ev": 0.003}
{"conformer": "3", "shape": "C1-N2-C4-N5 -66°; N2-C4-N5-C6 -148°", "energy_above_the_lowest_ev": 0.049}
{"conformer": "4", "shape": "C1-N2-C4-N5 -69°; N2-C4-N5-C6 -78°", "energy_above_the_lowest_ev": 0.086}

CC(=O)OCC(=O)N(C)CCC#N

{"conformer": "1", "shape": "C1-C2-O4-C5 173°; C2-O4-C5-C6 -71°; O4-C5-C6-O7 -6°; C5-C6-N8-C9 -7°; C6-N8-C10-C11 76°", "energy_above_the_lowest_ev": 0.000}
{"conformer": "2", "shape": "C1-C2-O4-C5 177°; C2-O4-C5-C6 -61°; O4-C5-C6-O7 136°; C5-C6-N8-C9 -13°; C6-N8-C10-C11 -73°", "energy_above_the_lowest_ev": 0.006}
{"conformer": "3", "shape": "C1-C2-O4-C5 -173°; C2-O4-C5-C6 70°; O4-C5-C6-O7 10°; C5-C6-N8-C9 10°; C6-N8-C10-C11 -76°", "energy_above_the_lowest_ev": 0.048}
{"conformer": "4", "shape": "C1-C2-O4-C5 173°; C2-O4-C5-C6 -68°; O4-C5-C6-O7 -24°; C5-C6-N8-C9 -179°; C6-N8-C10-C11 -79°", "energy_above_the_lowest_ev": 0.055}
{"conformer": "5", "shape": "C1-C2-O4-C5 -178°; C2-O4-C5-C6 -178°; O4-C5-C6-O7 -121°; C5-C6-N8-C9 3°; C6-N8-C10-C11 -79°", "energy_above_the_lowest_ev": 0.064}

NC[C@H](c1nnc(N[C@H]2C[C@H]3CCC[C@@H]3CO2)o1)c1cncs1

{"conformer": "1", "shape": "H24-N1-C2-C3 -165°; N1-C2-C3-C4 -63°; C2-C3-C4-N5 -13°; N6-C7-N8-C9 -24°; C7-N8-C9-C10 164°; N8 on C9 equatorial; C12 on C11 equatorial; C14 on C15 equatorial", "energy_above_the_lowest_ev": 0.000}
{"conformer": "2", "shape": "H24-N1-C2-C3 -68°; N1-C2-C3-C4 -174°; C2-C3-C4-N5 -13°; N6-C7-N8-C9 -25°; C7-N8-C9-C10 162°; N8 on C9 equatorial; C12 on C11 equatorial; C14 on C15 equatorial", "energy_above_the_lowest_ev": 0.025}
{"conformer": "3", "shape": "H24-N1-C2-C3 61°; N1-C2-C3-C4 -63°; C2-C3-C4-N5 2°; N6-C7-N8-C9 -136°; C7-N8-C9-C10 -80°; N8 on C9 equatorial; C12 on C11 equatorial; C14 on C15 equatorial", "energy_above_the_lowest_ev": 0.045}
{"conformer": "4", "shape": "H24-N1-C2-C3 165°; N1-C2-C3-C4 -176°; C2-C3-C4-N5 -25°; N6-C7-N8-C9 -16°; C7-N8-C9-C10 81°; N8 on C9 equatorial; C12 on C11 equatorial; C14 on C15 equatorial", "energy_above_the_lowest_ev": 0.113}
{"conformer": "5", "shape": "H24-N1-C2-C3 168°; N1-C2-C3-C4 -176°; C2-C3-C4-N5 -9°; N6-C7-N8-C9 -145°; C7-N8-C9-C10 59°; N8 on C9 equatorial; C12 on C11 equatorial; C14 on C15 equatorial", "energy_above_the_lowest_ev": 0.157}